Distorted molecules: calculated positions (Å), relaxed positions (Å), forces (eV/Å, ±0.009) and work on the way back, half of force times distance (eV); atoms in the order of the SMILES, hydrogens last

C=CO[C@@H](/C=C\c1ccco1)Oc1ccccc1:

C1: at (-0.283, 2.940, 1.721); relaxed (-0.283, 2.940, 1.721); force (-0.010, 0.022, -0.009); work (0.000)
C2: at (0.341, 2.036, 2.477); relaxed (0.341, 2.036, 2.477); force (0.010, -0.013, 0.055); work (0.000)
O3: at (1.021, 0.932, 2.073); relaxed (1.021, 0.932, 2.073); force (-0.009, 0.010, -0.035); work (0.000)
C4: at (0.958, 0.623, 0.691); relaxed (0.958, 0.623, 0.691); force (0.006, -0.053, 0.031); work (0.000)
C5: at (1.959, 1.423, -0.076); relaxed (1.959, 1.423, -0.076); force (0.000, -0.003, 0.015); work (0.000)
C6: at (1.808, 1.782, -1.356); relaxed (1.808, 1.782, -1.356); force (0.025, 0.061, -0.082); work (0.000)
C7: at (0.712, 1.403, -2.222); relaxed (0.712, 1.403, -2.222); force (-0.485, 0.272, -0.832); work (0.000)
C8: at (-0.177, 0.366, -2.264); relaxed (-0.177, 0.366, -2.264); force (-0.301, 0.277, -0.583); work (0.000)
C9: at (-0.995, 0.582, -3.413); relaxed (-0.995, 0.582, -3.413); force (0.246, 2.262, -1.887); work (0.000)
C10: at (-0.579, 1.790, -4.092); relaxed (-0.543, 1.723, -3.988); force (2.879, -6.960, 10.008); work (0.805)
O11: at (0.496, 2.235, -3.286); relaxed (0.496, 2.235, -3.286); force (-0.524, 0.605, -1.176); work (0.000)
O12: at (1.271, -0.733, 0.561); relaxed (1.271, -0.733, 0.561); force (-0.001, 0.024, -0.005); work (0.000)
C13: at (0.303, -1.641, 0.915); relaxed (0.303, -1.641, 0.915); force (0.024, -0.016, -0.009); work (0.000)
C14: at (-0.907, -1.309, 1.515); relaxed (-0.907, -1.309, 1.515); force (-0.019, -0.019, 0.002); work (0.000)
C15: at (-1.820, -2.324, 1.800); relaxed (-1.820, -2.324, 1.800); force (-0.008, 0.019, 0.015); work (0.000)
C16: at (-1.532, -3.648, 1.506); relaxed (-1.532, -3.648, 1.506); force (-0.032, -0.028, 0.006); work (0.000)
C17: at (-0.312, -3.965, 0.914); relaxed (-0.312, -3.965, 0.914); force (0.032, -0.019, -0.008); work (0.000)
C18: at (0.604, -2.969, 0.616); relaxed (0.604, -2.969, 0.616); force (-0.017, 0.020, 0.006); work (0.000)
H19: at (-0.791, 3.751, 2.218); relaxed (-0.791, 3.751, 2.218); force (-0.004, -0.002, 0.002); work (0.000)
H20: at (-0.288, 2.922, 0.643); relaxed (-0.288, 2.922, 0.643); force (-0.003, -0.001, -0.011); work (0.000)
H21: at (0.359, 2.106, 3.556); relaxed (0.359, 2.106, 3.556); force (0.004, 0.001, -0.025); work (0.000)
H22: at (-0.058, 0.810, 0.329); relaxed (-0.058, 0.810, 0.329); force (-0.014, 0.006, 0.005); work (0.000)
H23: at (2.833, 1.738, 0.478); relaxed (2.833, 1.738, 0.478); force (-0.006, -0.006, -0.015); work (0.000)
H24: at (2.557, 2.414, -1.817); relaxed (2.557, 2.414, -1.817); force (-0.015, -0.006, 0.008); work (0.000)
H25: at (-0.212, -0.471, -1.589); relaxed (-0.212, -0.471, -1.589); force (-0.056, -0.036, -0.038); work (0.000)
H26: at (-1.802, -0.035, -3.767); relaxed (-1.802, -0.035, -3.767); force (-0.035, -0.144, 0.097); work (0.000)
H27: at (-0.839, 2.276, -4.860); relaxed (-0.839, 2.276, -4.860); force (-1.703, 3.688, -5.520); work (0.000)
H28: at (-1.143, -0.291, 1.781); relaxed (-1.143, -0.291, 1.781); force (-0.004, 0.019, 0.007); work (0.000)
H29: at (-2.759, -2.065, 2.269); relaxed (-2.759, -2.065, 2.269); force (0.005, -0.001, -0.007); work (0.000)
H30: at (-2.244, -4.426, 1.738); relaxed (-2.244, -4.426, 1.738); force (0.011, 0.017, -0.005); work (0.000)
H31: at (-0.072, -4.994, 0.681); relaxed (-0.072, -4.994, 0.681); force (-0.005, 0.012, -0.001); work (0.000)
H32: at (1.554, -3.193, 0.154); relaxed (1.554, -3.193, 0.154); force (0.011, -0.004, -0.007); work (0.000)

Sum of the work: 0.805 eV. Energy above the relaxed shape: 0.767 eV

CC#C/C=C/C=O:

C1: at (1.875, 0.308, -2.549); relaxed (1.875, 0.308, -2.549); force (1.878, -1.385, 0.101); work (0.000)
C2: at (0.988, 0.005, -1.433); relaxed (0.988, 0.005, -1.433); force (0.111, -0.037, -0.047); work (0.000)
C3: at (0.254, -0.238, -0.503); relaxed (0.254, -0.238, -0.503); force (-0.021, -0.005, 0.021); work (0.000)
C4: at (-0.611, -0.554, 0.576); relaxed (-0.611, -0.554, 0.576); force (0.023, 0.043, -0.004); work (0.000)
C5: at (-0.952, 0.304, 1.554); relaxed (-0.952, 0.304, 1.554); force (-0.015, -0.038, -0.010); work (0.000)
C6: at (-1.856, -0.134, 2.620); relaxed (-1.856, -0.134, 2.620); force (0.018, 0.019, -0.003); work (0.000)
O7: at (-2.216, 0.571, 3.536); relaxed (-2.216, 0.571, 3.536); force (-0.005, -0.006, 0.000); work (0.000)
H8: at (2.196, 1.347, -2.514); relaxed (2.196, 1.347, -2.514); force (0.083, -0.056, 0.008); work (0.000)
H9: at (1.367, 0.137, -3.497); relaxed (1.367, 0.137, -3.497); force (0.085, -0.064, 0.013); work (0.000)
H10: at (2.846, -0.390, -2.514); relaxed (2.758, -0.327, -2.517); force (-2.144, 1.541, -0.084); work (0.143)
H11: at (-1.017, -1.559, 0.602); relaxed (-1.017, -1.559, 0.602); force (-0.014, -0.024, 0.002); work (0.000)
H12: at (-0.583, 1.319, 1.587); relaxed (-0.583, 1.319, 1.587); force (0.008, 0.019, 0.001); work (0.000)
H13: at (-2.203, -1.180, 2.539); relaxed (-2.203, -1.180, 2.539); force (-0.007, -0.007, 0.002); work (0.000)

Sum of the work: 0.143 eV. Energy above the relaxed shape: 0.159 eV